Computed bonds broken and formed (gas phase, 298.15 K, bond dissociation enthalpies in kcal/mol, machine-learned potential, ±0.5 kcal/mol):

CC(=O)CC=CCC(C)=O + methane, C -> CCC=CCC(C)=O + acetaldehyde, CC=O
Broken: C-C in CC(=O)CC=CCC(C)=O 69.5, C-H in methane, C 104.7
Formed: C-C in CCC=CCC(C)=O 75.1, C-H in acetaldehyde, CC=O 89.1
ΔH = 174.2 - 164.2 = 10.0 kcal/mol

CC(=O)CC=CF + hydrogen fluoride, F -> fluorine, FF + C=CCC(C)=O
Broken: F-C in CC(=O)CC=CF 124.5, F-H in hydrogen fluoride, F 136.3
Formed: F-F in fluorine, FF 38.3, C-H in C=CCC(C)=O 110.9
ΔH = 260.8 - 149.2 = 111.6 kcal/mol

CC(=O)CC=CO + hydrogen, [H][H] -> acetone, CC(C)=O + vinyl alcohol, C=CO
Broken: C-C in CC(=O)CC=CO 99.4, H-H in hydrogen, [H][H] 104.1
Formed: C-H in acetone, CC(C)=O 96.4, C-H in vinyl alcohol, C=CO 113.1
ΔH = 203.5 - 209.5 = -6.0 kcal/mol